# Bond strengths (computed, isolated molecules, 298.15 K, ±0.5 kcal/mol)

## COc1ccc(COC(C)=O)cc1

| bond | radicals formed | bond dissociation enthalpy (kcal/mol) |
| --- | --- | --- |
| C-O | [CH3] + CC(=O)OCc1ccc([O])cc1 | 65.3 |
| C-O | [CH2]c1ccc(OC)cc1 + CC([O])=O | 76.2 |
| C-H | COc1ccc([CH]OC(C)=O)cc1 + [H] | 86.7 |
| C-C | COc1ccc(CO[C]=O)cc1 + [CH3] | 93.8 |
| C-H | [CH2]Oc1ccc(COC(C)=O)cc1 + [H] | 97.7 |
| C-H | [CH2]C(=O)OCc1ccc(OC)cc1 + [H] | 98.6 |
| C-O | COc1ccc(C[O])cc1 + C[C]=O | 100.3 |
| C-O | C[O] + CC(=O)OCc1cc[c]cc1 | 102.1 |
| C-C | COc1cc[c]cc1 + [CH2]OC(C)=O | 103.1 |
| C-H | COc1[c]cc(COC(C)=O)cc1 + [H] | 112.6 |
| C-H | COc1c[c]c(COC(C)=O)cc1 + [H] | 112.7 |

## CSCOC(C)=O

| bond | radicals formed | bond dissociation enthalpy (kcal/mol) |
| --- | --- | --- |
| C-S | C[S] + [CH2]OC(C)=O | 71.9 |
| C-S | [CH3] + CC(=O)OC[S] | 73.4 |
| C-O | [CH2]SC + CC([O])=O | 80.4 |
| C-C | CSCO[C]=O + [CH3] | 94.1 |
| C-H | CS[CH]OC(C)=O + [H] | 94.6 |
| C-H | [CH2]SCOC(C)=O + [H] | 94.6 |
| C-O | CSC[O] + C[C]=O | 97.0 |
| C-H | [CH2]C(=O)OCSC + [H] | 98.5 |

## C#CC(C)OC(C)=O

| bond | radicals formed | bond dissociation enthalpy (kcal/mol) |
| --- | --- | --- |
| C-O | C#C[CH]C + CC([O])=O | 75.7 |
| C-C | C#C[CH]OC(C)=O + [CH3] | 79.1 |
| C-H | C#C[C](C)OC(C)=O + [H] | 89.2 |
| C-C | C#CC(C)O[C]=O + [CH3] | 94.3 |
| C-H | C#CC(C)OC([CH2])=O + [H] | 98.6 |
| C-O | C#CC(C)[O] + C[C]=O | 100.9 |
| C-H | C#CC([CH2])OC(C)=O + [H] | 103.5 |
| C-C | [C]#C + C[CH]OC(C)=O | 120.4 |
| C-H | [C]#CC(C)OC(C)=O + [H] | 133.4 |